## Calculated conformers (gas phase, atoms numbered as in the SMILES, hydrogens last, ±0.4 kJ/mol)

### NC(=O)CO/C=C\Cc1ccccc1

conformer,shape,relative energy (kJ/mol)
1,H15-N1-C2-O3 -3°; N1-C2-C4-O5 10°; C2-C4-O5-C6 81°; C4-O5-C6-C7 -163°; C6-C7-C8-C9 66°,0.0
2,H15-N1-C2-O3 -4°; N1-C2-C4-O5 8°; C2-C4-O5-C6 84°; C4-O5-C6-C7 -164°; C6-C7-C8-C9 68°,0.1
3,H15-N1-C2-O3 -179°; N1-C2-C4-O5 -7°; C2-C4-O5-C6 139°; C4-O5-C6-C7 -172°; C6-C7-C8-C9 58°,3.9
4,H15-N1-C2-O3 0°; N1-C2-C4-O5 -2°; C2-C4-O5-C6 173°; C4-O5-C6-C7 163°; C6-C7-C8-C9 98°,8.3

### COC(=O)c1nc(Cl)co1

conformer,shape,relative energy (kJ/mol)
1,C1-O2-C3-O4 0°; O2-C3-C5-N6 0°,0.0
2,C1-O2-C3-O4 0°; O2-C3-C5-N6 -180°,3.1
3,C1-O2-C3-O4 -172°; O2-C3-C5-N6 18°,29.3

### C(=N/OCCCn1cncn1)/c1nnn[nH]1

conformer,shape,relative energy (kJ/mol)
1,C1-N2-O3-C4 168°; N2-O3-C4-C5 -78°; O3-C4-C5-C6 -47°; C4-C5-C6-N7 -52°; C5-C6-N7-C8 -85°; hydrogen bond N16-H···N11 1.98 Å,0.0
2,C1-N2-O3-C4 164°; N2-O3-C4-C5 144°; O3-C4-C5-C6 49°; C4-C5-C6-N7 53°; C5-C6-N7-C8 84°; hydrogen bond N16-H···N11 1.93 Å,5.1
3,C1-N2-O3-C4 174°; N2-O3-C4-C5 -176°; O3-C4-C5-C6 -82°; C4-C5-C6-N7 60°; C5-C6-N7-C8 -130°; hydrogen bond N16-H···N11 2.16 Å,12.0
4,C1-N2-O3-C4 -179°; N2-O3-C4-C5 84°; O3-C4-C5-C6 75°; C4-C5-C6-N7 -77°; C5-C6-N7-C8 -100°; hydrogen bond N16-H···N11 2.16 Å,16.1
5,C1-N2-O3-C4 -179°; N2-O3-C4-C5 67°; O3-C4-C5-C6 50°; C4-C5-C6-N7 50°; C5-C6-N7-C8 -118°,16.8